Proton affinity by substituent, calculated (isolated molecules, 298.15 K, ±2 kJ/mol)

substituent: molecule; product; proton affinity (kJ/mol)
fluoro: COS(=O)(=O)OCF; C[OH+]S(=O)(=O)OCF; 697.0
trifluoromethyl: COS(=O)(=O)OCC(F)(F)F; C[OH+]S(=O)(=O)OCC(F)(F)F; 697.2
trifluoromethoxy: COS(=O)(=O)OCOC(F)(F)F; C[OH+]S(=O)(=O)OCOC(F)(F)F; 702.2
chloro: COS(=O)(=O)OCCl; C[OH+]S(=O)(=O)OCCl; 704.4
bromo: COS(=O)(=O)OCBr; C[OH+]S(=O)(=O)OCBr; 709.5
dihydroxyboryl: COS(=O)(=O)OCB(O)O; C[OH+]S(=O)(=O)OCB(O)O; 711.0
ethynyl: C#CCOS(=O)(=O)OC; C#CCOS(=O)(=O)[OH+]C; 715.4
4-nitrophenyl: COS(=O)(=O)OCc1ccc([N+](=O)[O-])cc1; C[OH+]S(=O)(=O)OCc1ccc([N+](=O)[O-])cc1; 722.1
methyl: CCOS(=O)(=O)OC; CCOS(=O)(=O)[OH+]C; 725.0
ethyl: CCCOS(=O)(=O)OC; CCCOS(=O)(=O)[OH+]C; 726.4
hydroxy: COS(=O)(=O)OCO; C[OH+]S(=O)(=O)OCO; 728.2
isopropyl: COS(=O)(=O)OCC(C)C; C[OH+]S(=O)(=O)OCC(C)C; 728.9
methylthio: COS(=O)(=O)OCSC; C[OH+]S(=O)(=O)OCSC; 729.9
tert-butyl: COS(=O)(=O)OCC(C)(C)C; C[OH+]S(=O)(=O)OCC(C)(C)C; 731.0
cyclobutyl: COS(=O)(=O)OCC1CCC1; C[OH+]S(=O)(=O)OCC1CCC1; 731.3
4-pyridyl: COS(=O)(=O)OCc1ccncc1; C[OH+]S(=O)(=O)OCc1ccncc1; 733.3
mercapto: COS(=O)(=O)OCS; C[OH+]S(=O)(=O)OCS; 735.6
chloromethyl: COS(=O)(=O)OCCCl; C[OH+]S(=O)(=O)OCCCl; 736.9
vinyl: C=CCOS(=O)(=O)OC; C=CCOS(=O)(=O)[OH+]C; 737.0
trimethylsilyl: COS(=O)(=O)OC[Si](C)(C)C; C[OH+]S(=O)(=O)OC[Si](C)(C)C; 737.4
fluoromethyl: COS(=O)(=O)OCCF; C[OH+]S(=O)(=O)OCCF; 739.1
cyanomethyl: COS(=O)(=O)OCCC#N; C[OH+]S(=O)(=O)OCCC#N; 745.9
methoxy: COCOS(=O)(=O)OC; COCOS(=O)(=O)[OH+]C; 750.1
propynyl: CC#CCOS(=O)(=O)OC; CC#CCOS(=O)(=O)[OH+]C; 750.9
2-thienyl: COS(=O)(=O)OCc1cccs1; C[OH+]S(=O)(=O)OCc1cccs1; 753.1
phenyl: COS(=O)(=O)OCc1ccccc1; C[OH+]S(=O)(=O)OCc1ccccc1; 758.4
formyl: COS(=O)(=O)OCC=O; C[OH+]S(=O)(=O)OCC=O; 765.8
4-methylphenyl: COS(=O)(=O)OCc1ccc(C)cc1; C[OH+]S(=O)(=O)OCc1ccc(C)cc1; 766.5
4-methoxyphenyl: COc1ccc(COS(=O)(=O)OC)cc1; COc1ccc(COS(=O)(=O)[OH+]C)cc1; 770.8
4-aminophenyl: COS(=O)(=O)OCc1ccc(N)cc1; C[OH+]S(=O)(=O)OCc1ccc(N)cc1; 780.5
hydroxymethyl: COS(=O)(=O)OCCO; C[OH+]S(=O)(=O)OCCO; 783.4